Conformers (calculated, isolated molecules, atoms numbered as in the SMILES, hydrogens last, ±0.4 kJ/mol)

COCc1ccc(CN)cc1:

conformer	shape	energy above the lowest (kJ/mol)
1	C1-O2-C3-C4 69°; O2-C3-C4-C5 -133°; C6-C7-C8-N9 -90°; C7-C8-N9-H21 58°	0.0
2	C1-O2-C3-C4 68°; O2-C3-C4-C5 -138°; C6-C7-C8-N9 -40°; C7-C8-N9-H21 -65°	0.1
3	C1-O2-C3-C4 -68°; O2-C3-C4-C5 133°; C6-C7-C8-N9 -91°; C7-C8-N9-H21 58°	0.1
4	C1-O2-C3-C4 -68°; O2-C3-C4-C5 134°; C6-C7-C8-N9 -137°; C7-C8-N9-H21 -176°	0.1
5	C1-O2-C3-C4 -179°; O2-C3-C4-C5 175°; C6-C7-C8-N9 89°; C7-C8-N9-H21 58°	2.1

CC(=O)CC[C@H](O)[C@H](O)Cc1ccccc1:

conformer	shape	energy above the lowest (kJ/mol)
1	C1-C2-C4-C5 -168°; C2-C4-C5-C6 -66°; C4-C5-C6-O7 87°; C5-C6-O7-H25 -43°; C5-C6-C8-O9 -52°; hydrogen bond O7-H···O3 1.84 Å	0.0
2	C1-C2-C4-C5 -146°; C2-C4-C5-C6 80°; C4-C5-C6-O7 -50°; C5-C6-O7-H25 -61°; C5-C6-C8-O9 -178°; hydrogen bond O9-H···O7 2.22 Å	1.4
3	C1-C2-C4-C5 -92°; C2-C4-C5-C6 -50°; C4-C5-C6-O7 -48°; C5-C6-O7-H25 73°; C5-C6-C8-O9 -56°; hydrogen bond O7-H···O3 2.05 Å	2.3
4	C1-C2-C4-C5 -180°; C2-C4-C5-C6 83°; C4-C5-C6-O7 -53°; C5-C6-O7-H25 -30°; C5-C6-C8-O9 -176°; hydrogen bond O7-H···O3 1.99 Å; hydrogen bond O9-H···O7 2.20 Å	5.9
5	C1-C2-C4-C5 -74°; C2-C4-C5-C6 -86°; C4-C5-C6-O7 -175°; C5-C6-O7-H25 -173°; C5-C6-C8-O9 177°; hydrogen bond O7-H···O9 2.17 Å	7.2